Isomers of C18H25NO3S, calculated (isolated molecules, 298.15 K, machine-learned potential, ±0.3 kcal/mol)

isomer                                                         ΔH relative to the lowest isomer listed (kcal/mol)
C[C@@H]1CN[C@@]2(S(C)(=O)=O)[C@H](CCO[C@@H]2/C=C/c2ccccc2)C1   0.0
C[C@@H]1CN[C@@]2(S(C)(=O)=O)[C@@H](CCO[C@@H]2/C=C\c2ccccc2)C1  1.6
C[C@@H]1CN[C@@]2(S(C)(=O)=O)[C@@H](CCO[C@H]2/C=C\c2ccccc2)C1   2.8
C[C@@H]1CN[C@@]2(S(C)(=O)=O)[C@H](CCO[C@@H]2/C=C\c2ccccc2)C1   4.7